**Reaction thermochemistry (computed, gas phase, 298.15 K, ±1.8 kJ/mol)**

{"reaction": "silylacetylene (C#C[SiH3]) + hydrogen ([H][H]) = C=C[SiH3]", "type": "hydrogenation of the C#C bond to C=C", "delta_h_kj_per_mol": -142}
{"reaction": "trimethylsilylacetylene (C#C[Si](C)(C)C) + chlorine (ClCl) = C#C[Si](C)(C)CCl + hydrogen chloride (Cl)", "type": "chlorination of a saturated carbon", "delta_h_kj_per_mol": -106}